Computed reaction energies (isolated molecules, 298.15 K, machine-learned potential, ±0.7 kcal/mol)

reaction                                                                               type                                                reaction enthalpy (kcal/mol)  ΔG (kcal/mol)
CS(=O)(=O)CC#CCC(N)=O + O (water) -> CS(=O)(=O)CC#CCC(=O)O + N (ammonia)               hydrolysis of the C(=O)-N bond                      4.7                           4.4
CS(=O)(=O)CC#CCC(N)=O + C (methane) -> CC#CCC(N)=O + CS(C)(=O)=O (dimethyl sulfone)    exchange of groups with methane                     2.9                           -0.4
CS(=O)(=O)CC#CCC=O + C (methane) -> CC#CCC=O + CS(C)(=O)=O (dimethyl sulfone)          exchange of groups with methane                     1.2                           -1.8
CS(=O)(=O)CC#CCC=O + C#N (hydrogen cyanide) -> CS(=O)(=O)CC#CCC(O)C#N                  addition of hydrogen cyanide to the carbonyl group  -14.2                         -2.3
CS(=O)(=O)CC#CCCN + C (methane) -> CC#CCS(C)(=O)=O + CCN (ethylamine)                  exchange of groups with methane                     5.1                           1.5
CS(=O)(=O)CC#CCCN + ClCl (chlorine) -> CS(=O)(=O)CC#CCC(N)Cl + Cl (hydrogen chloride)  chlorination of a saturated carbon                  -34.8                         -33.9
CS(=O)(=O)CC#CCCO + C (methane) -> CC#CCCO + CS(C)(=O)=O (dimethyl sulfone)            exchange of groups with methane                     2.8                           -0.5
CS(=O)(=O)CC#CCCO -> C=CC#CCS(C)(=O)=O + O (water)                                     loss of water                                       10.3                          -2.1